**Enthalpies of isomers of C14H13F3 (calculated, gas phase, 298.15 K, from a machine-learned potential, ±0.3 kcal/mol)**

| isomer | ΔH relative to the lowest isomer listed (kcal/mol) |
| --- | --- |
| C=CC/C=C\C=C/c1ccc(C(F)(F)F)cc1 | 3.7 |
| C=CC/C=C/C=C\c1ccc(C(F)(F)F)cc1 | 2.3 |
| C=CC/C=C\C=C\c1ccc(C(F)(F)F)cc1 | 1.2 |
| C=CC/C=C/C=C/c1ccc(C(F)(F)F)cc1 | 0.0 |